# Geometry and vibrations (calculated, isolated molecules, Å, at the energy minimum)

## CCc1ncccc1-c1ccc([N+](=O)[O-])cc1, C13H12N2O2

29
CCc1ncccc1-c1ccc([N+](=O)[O-])cc1
C 0.60 2.88 -1.41
C -0.38 0.54 -0.32
N -0.72 -2.94 1.09
O 2.02 4.70 -1.39
C -0.18 -1.84 0.55
H 1.08 0.84 1.22
H -2.93 0.12 0.33
C 1.29 -1.94 0.27
H -2.41 -3.87 1.79
H -1.74 0.53 -1.99
H -0.85 2.64 -2.97
C -0.93 1.06 -1.50
C -2.87 -1.89 1.09
C -0.44 2.23 -2.05
H 3.18 -2.09 1.33
O 0.62 4.52 -3.03
H 1.96 2.95 0.23
C -2.02 -2.96 1.35
H -3.92 -1.95 1.32
H 1.45 -2.86 -0.29
N 1.12 4.13 -1.99
C 1.16 2.40 -0.24
H 1.99 -1.06 2.13
C 2.12 -1.98 1.55
C -0.95 -0.70 0.27
C -2.32 -0.75 0.54
C 0.66 1.23 0.30
H 1.80 -2.81 2.17
H 1.62 -1.11 -0.37

Frequencies (harmonic, cm-1): 34, 50, 61, 74, 94, 130, 168, 210, 224, 238, 288, 331, 356, 416, 421, 469, 507, 512, 546, 565, 594, 642, 657, 709, 734, 769, 784, 799, 819, 831, 854, 869, 880, 970, 987, 993, 999, 1000, 1018, 1036, 1061, 1092, 1096, 1120, 1134, 1151, 1198, 1207, 1250, 1278, 1310, 1313, 1330, 1340, 1366, 1386, 1409, 1427, 1474, 1486, 1494, 1503, 1517, 1538, 1582, 1611, 1633, 1648, 1651, 3040, 3061, 3106, 3118, 3134, 3174, 3182, 3193, 3201, 3211, 3234, 3236
Zero-point energy: 598.9 kJ/mol
Entropy at 298.15 K (vibrations below 60 cm^-1 counted as 60): 505.7 J/(mol K)
Rotational constants (GHz): 1.118, 0.238, 0.207

## CCc1ncccc1CC(C)=O, C10H13NO

25
CCc1ncccc1CC(C)=O
H 2.81 -0.70 0.66
H -2.65 -0.15 0.42
H 3.21 1.01 0.83
H -2.92 -1.58 -0.54
H 3.15 -0.03 2.26
H -0.80 1.90 -3.26
H -1.01 -0.48 -2.53
N 0.68 2.13 -0.25
H 0.68 -0.29 1.96
H -3.38 -1.58 1.18
H -0.40 -2.19 -1.03
C -0.54 0.25 -1.89
C -0.04 -0.13 -0.65
C 0.57 0.85 0.14
C 1.20 0.53 1.47
C -1.29 -1.74 0.84
C 0.19 2.47 -1.44
C -0.17 -1.55 -0.18
H 0.75 -1.92 0.28
C -0.43 1.57 -2.30
C 2.68 0.18 1.29
H 1.11 1.41 2.10
H 0.30 3.51 -1.72
O -1.08 -2.26 1.91
C -2.65 -1.24 0.46

Frequencies (harmonic, cm-1): 18, 66, 73, 86, 117, 127, 217, 230, 302, 331, 377, 417, 459, 479, 529, 569, 588, 636, 732, 789, 796, 800, 826, 871, 882, 962, 991, 996, 1022, 1036, 1048, 1087, 1098, 1141, 1168, 1200, 1251, 1262, 1273, 1282, 1316, 1331, 1367, 1396, 1409, 1469, 1472, 1479, 1486, 1490, 1501, 1507, 1518, 1619, 1636, 1772, 3038, 3043, 3046, 3070, 3105, 3114, 3121, 3124, 3130, 3165, 3170, 3175, 3210
Zero-point energy: 552.7 kJ/mol
Entropy at 298.15 K (vibrations below 60 cm^-1 counted as 60): 456.6 J/(mol K)
Rotational constants (GHz): 1.245, 0.795, 0.559